Calculated reaction energies (isolated molecules, 298.15 K, ±0.9 kcal/mol)

| reaction | type | heat of reaction (kcal/mol) | Gibbs energy of reaction (kcal/mol) |
| --- | --- | --- | --- |
| C=Cc1cccc(NC(=O)CS)c1 + Cl → O=C(CS)Nc1cccc(CCCl)c1 | addition of hydrogen chloride to the C=C bond | -12.9 | -2.2 |
| C=Cc1cccc(NC(=O)CS)c1 + [H][H] → CCc1cccc(NC(=O)CS)c1 | hydrogenation of the C=C bond | -28.2 | -19.5 |
| C=Cc1cccc(NC(=O)CS)c1 + O[N+](=O)[O-] → C=Cc1ccc([N+](=O)[O-])c(NC(=O)CS)c1 + O | nitration of the aromatic ring with nitric acid | -28.7 | -26.8 |
| C=Cc1cccc(NC(=O)CS)c1 + Cl → CC(Cl)c1cccc(NC(=O)CS)c1 | addition of hydrogen chloride to the C=C bond | -14.1 | -3.1 |
| C=Cc1cccc(NC(=O)CSC)c1 + [H][H] → CCc1cccc(NC(=O)CSC)c1 | hydrogenation of the C=C bond | -28.1 | -19.5 |
| C=Cc1cccc(NC(=O)CSC)c1 + OO → C=Cc1cccc(NC(=O)CS(C)=O)c1 + O | oxidation of the sulfur atom with hydrogen peroxide | -53.9 | -51.9 |
| C=Cc1cccc(NC(=O)CSC)c1 + ClCl → C=Cc1cc(NC(=O)CSC)ccc1Cl + Cl | chlorination of the aromatic ring | -28.3 | -27.5 |
| C=Cc1cccc(NC(=O)CSC)c1 + BrBr → CSCC(=O)Nc1cccc(C(Br)CBr)c1 | addition of bromine to the C=C bond | -26.7 | -14.6 |
| CC(=O)CC(=O)Nc1cccc(Br)c1 + O → CC(O)(O)CC(=O)Nc1cccc(Br)c1 | hydration of the carbonyl group | -7.1 | 5.5 |
| CC(=O)CC(=O)Nc1cccc(Br)c1 + C → CC + O=CCC(=O)Nc1cccc(Br)c1 | exchange of groups with methane | 10.9 | 10.0 |
| CC(=O)CC(=O)Nc1cccc(Br)c1 + C#N → CC(O)(C#N)CC(=O)Nc1cccc(Br)c1 | addition of hydrogen cyanide to the carbonyl group | -11.1 | 1.2 |
| CC(=O)CC(=O)Nc1cccc(Br)c1 + ClCl → CC(=O)C(Cl)C(=O)Nc1cccc(Br)c1 + Cl | chlorination of a saturated carbon | -24.0 | -23.0 |
| CC(=O)CC(=O)Nc1cccc(C(=O)O)c1 + ClCl → CC(=O)CC(=O)Nc1ccc(Cl)c(C(=O)O)c1 + Cl | chlorination of the aromatic ring | -23.7 | -23.1 |
| CC(=O)CC(=O)Nc1cccc(C(=O)O)c1 + NO → CC(CC(=O)Nc1cccc(C(=O)O)c1)=NO + O | oxime formation | -11.6 | -9.4 |
| CC(=O)CC(=O)Nc1cccc(C(=O)O)c1 + C#N → CC(O)(C#N)CC(=O)Nc1cccc(C(=O)O)c1 | addition of hydrogen cyanide to the carbonyl group | -11.5 | 0.8 |
| CC(=O)CC(=O)Nc1cccc(C(=O)O)c1 + CO → COC(=O)c1cccc(NC(=O)CC(C)=O)c1 + O | esterification with methanol | -4.9 | -3.7 |
| CC(=O)CC(=O)Nc1cccc(C(C)=O)c1 + C → CC(=O)c1cccc(NC=O)c1 + CCC(C)=O | exchange of groups with methane | 9.4 | 6.2 |
| CC(=O)CC(=O)Nc1cccc(C(C)=O)c1 + O[N+](=O)[O-] → CC(=O)CC(=O)Nc1cc(C(C)=O)ccc1[N+](=O)[O-] + O | nitration of the aromatic ring with nitric acid | -26.4 | -24.5 |
| CC(=O)CC(=O)Nc1cccc(C(C)=O)c1 + O[N+](=O)[O-] → CC(=O)CC(=O)Nc1cccc(C(C)=O)c1[N+](=O)[O-] + O | nitration of the aromatic ring with nitric acid | -21.1 | -19.4 |
| CC(=O)CC(=O)Nc1cccc(C(C)=O)c1 + ClCl → CC(=O)CC(=O)Nc1ccc(Cl)c(C(C)=O)c1 + Cl | chlorination of the aromatic ring | -24.8 | -24.2 |
| CC(=O)CC(=O)Nc1cccc(C(C)C)c1 + O → CC(C)c1cccc(NC(=O)CC(C)(O)O)c1 | hydration of the carbonyl group | -7.2 | 5.4 |
| CC(=O)CC(=O)Nc1cccc(C(C)C)c1 + C#N → CC(C)c1cccc(NC(=O)CC(C)(O)C#N)c1 | addition of hydrogen cyanide to the carbonyl group | -11.9 | 0.5 |
| CC(=O)CC(=O)Nc1cccc(C(C)C)c1 + C → CC(C)c1cccc(NC=O)c1 + CCC(C)=O | exchange of groups with methane | 9.2 | 6.1 |
| CC(=O)CC(=O)Nc1cccc(C(C)C)c1 + CN → CN=C(C)CC(=O)Nc1cccc(C(C)C)c1 + O | imine formation with methylamine | -0.5 | 0.6 |